Geometry (computed, isolated molecules, Å, at the energy minimum)

25
C9H11N3O2
C 1.8530 1.2886 -2.2931
O -0.8145 2.1385 2.9352
C -2.6404 -0.7204 0.5986
H -3.4205 0.0324 0.6907
C 0.8615 -0.2063 -0.7019
N -1.4061 -0.0620 0.2104
H -2.0339 1.8229 0.8025
C 3.2255 0.1433 -0.8884
H -0.2642 0.9651 -2.1190
C 2.1531 -0.4886 -0.2683
H 4.2373 -0.0606 -0.5627
H 1.7625 1.9965 -3.1069
C -0.3110 -0.8870 -0.1027
C -1.1617 1.1767 0.8301
H -1.1559 -2.7539 0.4597
O -0.5954 -0.0192 2.7977
C 0.7169 0.7148 -1.7395
C -0.3273 -2.2211 0.0226
H -2.9254 -1.4274 -0.1772
H 0.5101 -2.7956 -0.3404
N -0.8285 1.0806 2.3305
H -0.3029 1.6918 0.4111
N 3.0973 1.0202 -1.8859
H 2.3169 -1.1785 0.5473
H -2.5463 -1.2507 1.5494

Structure: C=C(c1ccncc1)N(C)C[N+](=O)[O-]